# Proton affinities, calculated (isolated molecules, 298.15 K, ±1.9 kJ/mol)

## N#CC(F)(F)C1COC1

| ion formed | atom | proton affinity (kJ/mol) |
| --- | --- | --- |
| N#CC(F)(F)C1C[OH+]C1 | O | 773.4 |
| [NH+]#CC(F)(F)C1COC1 | N | 738.1 |

## N#CC1(B(O)O)CO1

| ion formed | atom | proton affinity (kJ/mol) |
| --- | --- | --- |
| [NH+]#CC1(B(O)O)CO1 | N | 807.1 |
| N#CC1(B(O)O)C[OH+]1 | O | 768.7 |

## N#CC1(F)CCCN1

| ion formed | atom | proton affinity (kJ/mol) |
| --- | --- | --- |
| N#CC1(F)CCC[NH2+]1 | N | 843.3 |
| [NH+]#CC1(F)CCCN1 | N | 786.2 |